Conformers of C[C@](C=O)(c1ccccc1)c1cnoc1/C=N\O, calculated (gas phase, atoms numbered as in the SMILES, hydrogens last, from a machine-learned potential, ±0.004 eV)

| conformer | shape | relative energy (eV) |
| --- | --- | --- |
| 1 | C1-C2-C3-O4 -1°; C1-C2-C5-C6 90°; C1-C2-C11-C12 -11°; O14-C15-C16-N17 -12°; C16-N17-O18-H30 -179° | 0.000 |
| 2 | C1-C2-C3-O4 -3°; C1-C2-C5-C6 -170°; C1-C2-C11-C12 -94°; O14-C15-C16-N17 -1°; C16-N17-O18-H30 -180° | 0.032 |